Enthalpies of isomers (computed, gas phase, 298.15 K):

C6H8N2O4 (±0.2 kcal/mol):

isomer: ΔH relative to the lowest isomer listed (kcal/mol)
CC(=O)N/C=N\C(=O)CC(=O)O: 0.0
CC(=O)N/C=N/C(=O)CC(=O)O: 0.5

C6H8N8O2 (±0.7 kcal/mol):

CN(C)c1nnc(NC(=O)n2ncnn2)o1: 0.0
C=Cc1nonc1[C@](O)(NN)n1cnnn1: 66.2

C15H19NO2 (±0.3 kcal/mol):

C(=N\c1ccc2c(c1)CCC2)/C1OCCCCO1: 0.0
C(=N/c1ccc2c(c1)CCC2)/C1OCCCCO1: 2.1